# Calculated tautomers (gas phase, 298.15 K, from a machine-learned potential, ±3 kJ/mol)

tautomer A: tautomer B; ΔH (A to B) (kJ/mol); ΔG (A to B) (kJ/mol); B at equilibrium (%)
C=C(O)Nc1nccc(OC(=C)O)n1: CC(=O)Nc1nccc(OC(C)=O)n1; -157; -163; >99
C=C(O)Oc1ccnc(N=C(C)O)n1: CC(=O)Nc1nccc(OC(C)=O)n1; -113; -117; >99
C=C(O)N=c1nccc(OC(=C)O)[nH]1: CC(=O)Nc1nccc(OC(C)=O)n1; -252; -256; >99
C=C(O)Oc1ccnc(=NC(C)=O)[nH]1: CC(=O)Nc1nccc(OC(C)=O)n1; -156; -158; >99
O=C(O)c1cccc(NC(O)=CCl)c1: O=C(CCl)Nc1cccc(C(=O)O)c1; -97; -98; >99
O=C(O)c1cccc(N=C(O)CCl)c1: O=C(CCl)Nc1cccc(C(=O)O)c1; -56; -58; >99
CC(C)c1cc2c(o1)CC(=O)C=C2: CC(C)c1cc2ccc(O)cc2o1; -58; -56; >99
N=CC(O)OC=CO: NCC(=O)OCC=O; -115; -118; >99
NC=C(O)OC=CO: NCC(=O)OCC=O; -131; -135; >99
NC=C(O)OCC=O: NCC(=O)OCC=O; -108; -111; >99
NCC(=O)OC=CO: NCC(=O)OCC=O; -28; -27; >99
C#CCCC(O)=C(O)C=CC(=O)O: C#CCCC(=O)C(=O)CCC(=O)O; -41; -45; >99
C#CCCC(=O)C(O)=CC=C(O)O: C#CCCC(=O)C(=O)CCC(=O)O; -80; -85; >99
C#CCC=C(O)C(=O)CC=C(O)O: C#CCCC(=O)C(=O)CCC(=O)O; -118; -117; >99
C#CCCC(=O)C(O)=CCC(=O)O: C#CCCC(=O)C(=O)CCC(=O)O; -13; -13; >99
C=CC(O)OCCC=C1C=CC(=N)C=C1: C=CC(O)OCC=Cc1ccc(N)cc1; -76; -78; >99
CC(=CO)O[N+](=O)[O-]: CC(C=O)O[N+](=O)[O-]; -24; -24; >99
C=C(O)C=C(O)C=Cc1ccc([N+](=O)[O-])cc1: CC(=O)CC(=O)C=Cc1ccc([N+](=O)[O-])cc1; -52; -55; >99
CC(O)=CC(=O)C=Cc1ccc([N+](=O)[O-])cc1: CC(=O)CC(=O)C=Cc1ccc([N+](=O)[O-])cc1; 17; 13; <1
C=C(O)CC(=O)C=Cc1ccc([N+](=O)[O-])cc1: CC(=O)CC(=O)C=Cc1ccc([N+](=O)[O-])cc1; -48; -50; >99
CC(=O)C=C(O)C=Cc1ccc([N+](=O)[O-])cc1: CC(=O)CC(=O)C=Cc1ccc([N+](=O)[O-])cc1; 20; 19; <1
CC(O)=C1CCCC(C(C)(C)C)C1: CC(=O)C1CCCC(C(C)(C)C)C1; -47; -47; >99
C=C(O)C1CCCC(C(C)(C)C)C1: CC(=O)C1CCCC(C(C)(C)C)C1; -47; -50; >99
CC(O)=CCC(C=CO)c1ccco1: CC(=O)CCC(CC=O)c1ccco1; -86; -87; >99
CC(=O)CCC(C=CO)c1ccco1: CC(=O)CCC(CC=O)c1ccco1; -23; -23; >99
C=C(O)CCC(CC=O)c1ccco1: CC(=O)CCC(CC=O)c1ccco1; -60; -59; >99
C=C(O)CCC(C=CO)c1ccco1: CC(=O)CCC(CC=O)c1ccco1; -91; -89; >99
C=C(S)OCC(F)(F)F: CC(=S)OCC(F)(F)F; -63; -63; >99